**Bond lengths and angles, computed (isolated molecules, atoms numbered as in the SMILES, hydrogens last)**

**C=CCOC(=O)/C=C\CN**

{"bond": "C1=C2", "length_angstrom": 1.331}
{"bond": "C2-C3", "length_angstrom": 1.488}
{"bond": "C3-O4", "length_angstrom": 1.440}
{"bond": "O4-C5", "length_angstrom": 1.344}
{"bond": "C5=O6", "length_angstrom": 1.210}
{"bond": "C5-C7", "length_angstrom": 1.475}
{"bond": "C7=C8", "length_angstrom": 1.339}
{"bond": "C8-C9", "length_angstrom": 1.508}
{"bond": "C9-N10", "length_angstrom": 1.462}
{"bond": "C1-H11", "length_angstrom": 1.080}
{"bond": "C1-H12", "length_angstrom": 1.082}
{"bond": "C2-H13", "length_angstrom": 1.083}
{"bond": "C3-H14", "length_angstrom": 1.089}
{"bond": "C3-H15", "length_angstrom": 1.090}
{"bond": "C7-H16", "length_angstrom": 1.080}
{"bond": "C8-H17", "length_angstrom": 1.085}
{"bond": "C9-H18", "length_angstrom": 1.087}
{"bond": "C9-H19", "length_angstrom": 1.089}
{"bond": "N10-H20", "length_angstrom": 1.012}
{"bond": "N10-H21", "length_angstrom": 1.012}

{"angle": "C1-C2-C3", "value_degrees": 123.0}
{"angle": "C2-C3-O4", "value_degrees": 107.4}
{"angle": "C3-O4-C5", "value_degrees": 114.6}
{"angle": "O4-C5-O6", "value_degrees": 123.1}
{"angle": "O4-C5-C7", "value_degrees": 110.7}
{"angle": "O6-C5-C7", "value_degrees": 126.2}
{"angle": "C5-C7-C8", "value_degrees": 123.5}
{"angle": "C7-C8-C9", "value_degrees": 126.7}
{"angle": "C8-C9-N10", "value_degrees": 114.6}

**C=CCOC(=O)/C=C/CO**

{"bond": "C1=C2", "length_angstrom": 1.331}
{"bond": "C2-C3", "length_angstrom": 1.492}
{"bond": "C3-O4", "length_angstrom": 1.443}
{"bond": "O4-C5", "length_angstrom": 1.345}
{"bond": "C5=O6", "length_angstrom": 1.208}
{"bond": "C5-C7", "length_angstrom": 1.477}
{"bond": "C7=C8", "length_angstrom": 1.333}
{"bond": "C8-C9", "length_angstrom": 1.494}
{"bond": "C9-O10", "length_angstrom": 1.411}
{"bond": "C1-H11", "length_angstrom": 1.082}
{"bond": "C1-H12", "length_angstrom": 1.080}
{"bond": "C2-H13", "length_angstrom": 1.082}
{"bond": "C3-H14", "length_angstrom": 1.089}
{"bond": "C3-H15", "length_angstrom": 1.086}
{"bond": "C7-H16", "length_angstrom": 1.080}
{"bond": "C8-H17", "length_angstrom": 1.085}
{"bond": "C9-H18", "length_angstrom": 1.091}
{"bond": "C9-H19", "length_angstrom": 1.095}
{"bond": "O10-H20", "length_angstrom": 0.959}

{"angle": "C1-C2-C3", "value_degrees": 122.7}
{"angle": "C2-C3-O4", "value_degrees": 111.5}
{"angle": "C3-O4-C5", "value_degrees": 115.2}
{"angle": "O4-C5-O6", "value_degrees": 123.7}
{"angle": "O4-C5-C7", "value_degrees": 110.6}
{"angle": "O6-C5-C7", "value_degrees": 125.7}
{"angle": "C5-C7-C8", "value_degrees": 119.9}
{"angle": "C7-C8-C9", "value_degrees": 124.7}
{"angle": "C8-C9-O10", "value_degrees": 114.5}

**C=CCOC(=O)/C=C\NC(C)=O**

{"bond": "C1=C2", "length_angstrom": 1.331}
{"bond": "C2-C3", "length_angstrom": 1.492}
{"bond": "C3-O4", "length_angstrom": 1.443}
{"bond": "O4-C5", "length_angstrom": 1.341}
{"bond": "C5=O6", "length_angstrom": 1.220}
{"bond": "C5-C7", "length_angstrom": 1.457}
{"bond": "C7=C8", "length_angstrom": 1.347}
{"bond": "C8-N9", "length_angstrom": 1.370}
{"bond": "N9-C10", "length_angstrom": 1.382}
{"bond": "C10-C11", "length_angstrom": 1.505}
{"bond": "C10=O12", "length_angstrom": 1.212}
{"bond": "C1-H13", "length_angstrom": 1.082}
{"bond": "C1-H14", "length_angstrom": 1.080}
{"bond": "C2-H15", "length_angstrom": 1.082}
{"bond": "C3-H16", "length_angstrom": 1.086}
{"bond": "C3-H17", "length_angstrom": 1.088}
{"bond": "C7-H18", "length_angstrom": 1.077}
{"bond": "C8-H19", "length_angstrom": 1.080}
{"bond": "N9-H20", "length_angstrom": 1.011}
{"bond": "C11-H21", "length_angstrom": 1.089}
{"bond": "C11-H22", "length_angstrom": 1.085}
{"bond": "C11-H23", "length_angstrom": 1.087}

{"angle": "C1-C2-C3", "value_degrees": 122.6}
{"angle": "C2-C3-O4", "value_degrees": 111.5}
{"angle": "C3-O4-C5", "value_degrees": 115.6}
{"angle": "O4-C5-O6", "value_degrees": 122.8}
{"angle": "O4-C5-C7", "value_degrees": 111.8}
{"angle": "O6-C5-C7", "value_degrees": 125.4}
{"angle": "C5-C7-C8", "value_degrees": 121.9}
{"angle": "C7-C8-N9", "value_degrees": 124.4}
{"angle": "C8-N9-C10", "value_degrees": 122.0}
{"angle": "N9-C10-C11", "value_degrees": 114.6}
{"angle": "N9-C10-O12", "value_degrees": 122.2}
{"angle": "C11-C10-O12", "value_degrees": 123.2}

**C=CCOC(=O)/C=C/S**

{"bond": "C1=C2", "length_angstrom": 1.331}
{"bond": "C2-C3", "length_angstrom": 1.488}
{"bond": "C3-O4", "length_angstrom": 1.440}
{"bond": "O4-C5", "length_angstrom": 1.346}
{"bond": "C5=O6", "length_angstrom": 1.208}
{"bond": "C5-C7", "length_angstrom": 1.473}
{"bond": "C7=C8", "length_angstrom": 1.337}
{"bond": "C8-S9", "length_angstrom": 1.734}
{"bond": "C1-H10", "length_angstrom": 1.082}
{"bond": "C1-H11", "length_angstrom": 1.080}
{"bond": "C2-H12", "length_angstrom": 1.083}
{"bond": "C3-H13", "length_angstrom": 1.089}
{"bond": "C3-H14", "length_angstrom": 1.090}
{"bond": "C7-H15", "length_angstrom": 1.080}
{"bond": "C8-H16", "length_angstrom": 1.083}
{"bond": "S9-H17", "length_angstrom": 1.338}

{"angle": "C1-C2-C3", "value_degrees": 123.1}
{"angle": "C2-C3-O4", "value_degrees": 107.4}
{"angle": "C3-O4-C5", "value_degrees": 114.5}
{"angle": "O4-C5-O6", "value_degrees": 123.5}
{"angle": "O4-C5-C7", "value_degrees": 110.6}
{"angle": "O6-C5-C7", "value_degrees": 125.8}
{"angle": "C5-C7-C8", "value_degrees": 119.0}
{"angle": "C7-C8-S9", "value_degrees": 127.7}